## Binding of pairs of molecules (calculated, gas phase, best geometry found, against the relaxed molecules far apart, from a machine-learned potential, ±0.1 kcal/mol)

| pair | interaction energy (kcal/mol) | closest contact |
| --- | --- | --- |
| Oc1ccccn1 (2-hydroxypyridine) with [H][H] (hydrogen) | -1.0 | H···H 2.17 Å |
| O=C(Br)CCF with Cc1ccccc1 (toluene) | -6.9 | O···H 2.60 Å |
| NC(=O)C(Cl)Cl with Cl (hydrogen chloride) | -7.9 | O···H 1.77 Å |
| O=C[O-] (formate) with Cc1ccccc1 (toluene) | -11.2 | O···H 2.16 Å |